Conformers, calculated (isolated molecules, atoms numbered as in the SMILES, hydrogens last, machine-learned potential, ±0.004 eV):

**SCNc1cccc(-c2ccccc2)c1**

conformer,shape,relative energy (eV)
1,H16-S1-C2-N3 -64°; S1-C2-N3-C4 67°; C2-N3-C4-C5 -158°; C7-C8-C9-C10 39°,0.000
2,H16-S1-C2-N3 -62°; S1-C2-N3-C4 67°; C2-N3-C4-C5 25°; C7-C8-C9-C10 141°,0.005
3,H16-S1-C2-N3 78°; S1-C2-N3-C4 62°; C2-N3-C4-C5 -165°; C7-C8-C9-C10 139°,0.039
4,H16-S1-C2-N3 77°; S1-C2-N3-C4 63°; C2-N3-C4-C5 19°; C7-C8-C9-C10 140°,0.053
5,H16-S1-C2-N3 76°; S1-C2-N3-C4 63°; C2-N3-C4-C5 20°; C7-C8-C9-C10 39°,0.055

**Nc1ccc(/C=C/C=C/CCO)cc1**

conformer,shape,relative energy (eV)
1,H15-N1-C2-C3 -156°; C4-C5-C6-C7 176°; C6-C7-C8-C9 -179°; C8-C9-C10-C11 -15°; C9-C10-C11-O12 -66°,0.000
2,H15-N1-C2-C3 -26°; C4-C5-C6-C7 177°; C6-C7-C8-C9 180°; C8-C9-C10-C11 107°; C9-C10-C11-O12 60°,0.002
3,H15-N1-C2-C3 27°; C4-C5-C6-C7 0°; C6-C7-C8-C9 -180°; C8-C9-C10-C11 116°; C9-C10-C11-O12 177°,0.004
4,H15-N1-C2-C3 -156°; C4-C5-C6-C7 180°; C6-C7-C8-C9 -180°; C8-C9-C10-C11 124°; C9-C10-C11-O12 63°,0.013

**Nc1ccc(/C=C\C=C/CCO)cc1**

conformer,shape,relative energy (eV)
1,H15-N1-C2-C3 -27°; C4-C5-C6-C7 37°; C6-C7-C8-C9 -172°; C8-C9-C10-C11 -100°; C9-C10-C11-O12 64°,0.000
2,H15-N1-C2-C3 158°; C4-C5-C6-C7 -36°; C6-C7-C8-C9 170°; C8-C9-C10-C11 -98°; C9-C10-C11-O12 -179°,0.081

**Nc1ccc(/C=C\C=C\CCO)cc1**

conformer,shape,relative energy (eV)
1,H15-N1-C2-C3 -157°; C4-C5-C6-C7 39°; C6-C7-C8-C9 -177°; C8-C9-C10-C11 104°; C9-C10-C11-O12 -64°,0.000
2,H15-N1-C2-C3 157°; C4-C5-C6-C7 -40°; C6-C7-C8-C9 176°; C8-C9-C10-C11 -13°; C9-C10-C11-O12 -66°,0.053
3,H15-N1-C2-C3 27°; C4-C5-C6-C7 143°; C6-C7-C8-C9 177°; C8-C9-C10-C11 125°; C9-C10-C11-O12 64°,0.064
4,H15-N1-C2-C3 28°; C4-C5-C6-C7 -39°; C6-C7-C8-C9 176°; C8-C9-C10-C11 -112°; C9-C10-C11-O12 -176°,0.065
5,H15-N1-C2-C3 156°; C4-C5-C6-C7 -143°; C6-C7-C8-C9 -176°; C8-C9-C10-C11 112°; C9-C10-C11-O12 176°,0.066

**CC(C)(C)C[C@@H](CC=O)c1ccc(N)cc1**

conformer,shape,relative energy (eV)
1,C1-C2-C5-C6 -172°; C2-C5-C6-C7 165°; C5-C6-C7-C8 -73°; C6-C7-C8-O9 -7°; C5-C6-C10-C11 -55°,0.000
2,C1-C2-C5-C6 -168°; C2-C5-C6-C7 171°; C5-C6-C7-C8 -65°; C6-C7-C8-O9 131°; C5-C6-C10-C11 123°,0.024
3,C1-C2-C5-C6 -168°; C2-C5-C6-C7 172°; C5-C6-C7-C8 -177°; C6-C7-C8-O9 -136°; C5-C6-C10-C11 120°,0.028
4,C1-C2-C5-C6 66°; C2-C5-C6-C7 164°; C5-C6-C7-C8 -68°; C6-C7-C8-O9 125°; C5-C6-C10-C11 -56°,0.031
5,C1-C2-C5-C6 -175°; C2-C5-C6-C7 95°; C5-C6-C7-C8 -160°; C6-C7-C8-O9 14°; C5-C6-C10-C11 -48°,0.055

**O=[N+]([O-])c1ncc(Cc2cccc(/C=N\O)c2)[nH]1**

conformer,shape,relative energy (eV)
1,O1-N2-C4-N5 3°; C6-C7-C8-C9 -144°; C7-C8-C9-C10 104°; C12-C13-C14-N15 -133°; C14-N15-O16-H26 171°; hydrogen bond N18-H···O16 2.11 Å,0.000
2,O1-N2-C4-N5 -179°; C6-C7-C8-C9 132°; C7-C8-C9-C10 -80°; C12-C13-C14-N15 171°; C14-N15-O16-H26 -179°,0.054
3,O1-N2-C4-N5 -179°; C6-C7-C8-C9 136°; C7-C8-C9-C10 -63°; C12-C13-C14-N15 176°; C14-N15-O16-H26 -180°,0.059
4,O1-N2-C4-N5 179°; C6-C7-C8-C9 -139°; C7-C8-C9-C10 -127°; C12-C13-C14-N15 174°; C14-N15-O16-H26 -179°,0.067
5,O1-N2-C4-N5 180°; C6-C7-C8-C9 129°; C7-C8-C9-C10 121°; C12-C13-C14-N15 -177°; C14-N15-O16-H26 179°,0.068